Calculated bonds broken and formed (isolated molecules, 298.15 K, bond dissociation enthalpies in kcal/mol, from a machine-learned potential, ±0.6 kcal/mol)

COC(Cc1cccs1)=NCOC(F)(F)F + hydrogen chloride (Cl) → COC(Cc1cccs1)=NCCl + OC(F)(F)F; broken C-O in COC(Cc1cccs1)=NCOC(F)(F)F 89.7, Cl-H in hydrogen chloride (Cl) 103.0; formed C-Cl in COC(Cc1cccs1)=NCCl 74.7, O-H in OC(F)(F)F 119.5; ΔH 192.7 - 194.2 = -1.5 kcal/mol

OCc1ccc(-c2ccc(C(F)(F)F)cc2)[nH]1 + hydrogen ([H][H]) → methanol (CO) + FC(F)(F)c1ccc(-c2ccc[nH]2)cc1; broken C-C in OCc1ccc(-c2ccc(C(F)(F)F)cc2)[nH]1 108.3, H-H in hydrogen ([H][H]) 104.1; formed C-H in methanol (CO) 96.0, C-H in FC(F)(F)c1ccc(-c2ccc[nH]2)cc1 119.9; ΔH 212.4 - 215.9 = -3.5 kcal/mol